Calculated conformers (gas phase, atoms numbered as in the SMILES, hydrogens last, machine-learned potential, ±0.1 kcal/mol)

**C/N=C(/Cc1ccccc1)c1ccc(C#N)cc1**

conformer: shape, ΔE (kcal/mol)
- 1: N2-C3-C4-C5 -113°; C3-C4-C5-C6 -106°; N2-C3-C11-C12 -97°, 0.00
- 2: N2-C3-C4-C5 -110°; C3-C4-C5-C6 65°; N2-C3-C11-C12 103°, 0.01
- 3: N2-C3-C4-C5 114°; C3-C4-C5-C6 105°; N2-C3-C11-C12 -70°, 0.04

**C/N=C(/Cc1ccccc1)c1ccc(F)cc1**

- 1: N2-C3-C4-C5 -111°; C3-C4-C5-C6 -104°; N2-C3-C11-C12 -115°, 0.00
- 2: N2-C3-C4-C5 111°; C3-C4-C5-C6 -74°; N2-C3-C11-C12 -80°, 0.04
- 3: N2-C3-C4-C5 110°; C3-C4-C5-C6 -63°; N2-C3-C11-C12 -107°, 0.07